**Isomers, calculated (gas phase, 298.15 K, ±1 kJ/mol)**

**C5H7NO**

isomer	enthalpy above the lowest of these (kJ/mol)
C[C@@H](C#N)[C@@H]1CO1	0.0
C[C@@H](C#N)[C@H]1CO1	3.6

**C15H22N4O2**

isomer	enthalpy above the lowest of these (kJ/mol)
O=C(O[C@@H]1C[C@@H]2CCCC[C@@H]2N1)[C@H]1CCCc2n[nH]nc21	0.0
O=C(O[C@@H]1C[C@H]2CCCC[C@@H]2N1)[C@@H]1CCCc2n[nH]nc21	3.1
O=C(O[C@@H]1C[C@@H]2CCCC[C@H]2N1)[C@H]1CCCc2n[nH]nc21	5.3
O=C(O[C@@H]1C[C@H]2CCCC[C@H]2N1)[C@@H]1CCCc2n[nH]nc21	6.7